# Computed bond dissociation enthalpies of CC(=O)NC1CCN(Cc2ccccc2)C1 (isolated molecules, 298.15 K, ±0.6 kcal/mol)

bond	radicals formed	bond dissociation enthalpy (kcal/mol)
C-H	CC(=O)NC1CCN(Cc2cc[c]cc2)C1 + [H]	112.7
C-H	CC(=O)NC1CCN(Cc2[c]cccc2)C1 + [H]	112.5
C-H	CC(=O)NC1CCN(Cc2c[c]ccc2)C1 + [H]	112.3
N-H	CC(=O)[N]C1CCN(Cc2ccccc2)C1 + [H]	107.7
C-H	[CH2]C(=O)NC1CCN(Cc2ccccc2)C1 + [H]	98.5
C-H	CC(=O)NC1[CH]CN(Cc2ccccc2)C1 + [H]	98.4
C-N	C[C]=O + [NH]C1CCN(Cc2ccccc2)C1	96.5
C-C	[CH2]N1CCC(NC(C)=O)C1 + [c]1ccccc1	95.3
C-N	CC([NH])=O + [CH]1CCN(Cc2ccccc2)C1	95.0
C-H	CC(=O)N[C]1CCN(Cc2ccccc2)C1 + [H]	94.0
C-H	CC(=O)NC1C[CH]N(Cc2ccccc2)C1 + [H]	91.6
C-H	CC(=O)NC1[CH]N(Cc2ccccc2)CC1 + [H]	90.6
C-C	[CH3] + O=[C]NC1CCN(Cc2ccccc2)C1	87.9
C-H	CC(=O)NC1CCN([CH]c2ccccc2)C1 + [H]	82.9
C-N	CC(=O)NC1CC[N]C1 + [CH2]c1ccccc1	67.5